Proton affinities of CC(CN(C)C)C[N+](=O)[O-] (calculated, gas phase, 298.15 K, ±0.5 kcal/mol):

| ion formed | atom | proton affinity (kcal/mol) |
| --- | --- | --- |
| CC(C[N+](=O)[O-])C[NH+](C)C | N | 229.2 |